Computed bond dissociation enthalpy by substituent (gas phase, 298.15 K, ±2 kJ/mol):

substituent: molecule; product; bond dissociation enthalpy (kJ/mol)
dimethylamino: CN(C)c1ccc([N+](=O)[O-])cc1; CN(C)c1[c]cc([N+](=O)[O-])cc1 + [H]; 469
tert-butyl: CC(C)(C)c1ccc([N+](=O)[O-])cc1; CC(C)(C)c1[c]cc([N+](=O)[O-])cc1 + [H]; 469
acetyl: CC(=O)c1ccc([N+](=O)[O-])cc1; CC(=O)c1[c]cc([N+](=O)[O-])cc1 + [H]; 471
cyclobutyl: O=[N+]([O-])c1ccc(C2CCC2)cc1 ((4-nitrophenyl)cyclobutane); O=[N+]([O-])c1c[c]c(C2CCC2)cc1 + [H]; 472
2-thienyl: O=[N+]([O-])c1ccc(-c2cccs2)cc1 (2-(4-nitrophenyl)thiophene); O=[N+]([O-])c1c[c]c(-c2cccs2)cc1 + [H]; 473
methoxymethyl: COCc1ccc([N+](=O)[O-])cc1; COCc1[c]cc([N+](=O)[O-])cc1 + [H]; 474
carboxymethyl: O=C(O)Cc1ccc([N+](=O)[O-])cc1; O=C(O)Cc1[c]cc([N+](=O)[O-])cc1 + [H]; 474
benzyl: O=[N+]([O-])c1ccc(Cc2ccccc2)cc1; O=[N+]([O-])c1c[c]c(Cc2ccccc2)cc1 + [H]; 474
fluoromethyl: O=[N+]([O-])c1ccc(CF)cc1; O=[N+]([O-])c1c[c]c(CF)cc1 + [H]; 474
2-oxopropyl: CC(=O)Cc1ccc([N+](=O)[O-])cc1; CC(=O)Cc1[c]cc([N+](=O)[O-])cc1 + [H]; 474
hydroxymethyl: O=[N+]([O-])c1ccc(CO)cc1; O=[N+]([O-])c1c[c]c(CO)cc1 + [H]; 474
H: O=[N+]([O-])c1ccccc1 (nitrobenzene); O=[N+]([O-])c1c[c]ccc1 + [H]; 475
aminomethyl: NCc1ccc([N+](=O)[O-])cc1; NCc1[c]cc([N+](=O)[O-])cc1 + [H]; 476
chloromethyl: O=[N+]([O-])c1ccc(CCl)cc1; O=[N+]([O-])c1c[c]c(CCl)cc1 + [H]; 477
amino: Nc1ccc([N+](=O)[O-])cc1; Nc1[c]cc([N+](=O)[O-])cc1 + [H]; 477
formyl: O=Cc1ccc([N+](=O)[O-])cc1; O=Cc1[c]cc([N+](=O)[O-])cc1 + [H]; 477
methoxycarbonyl: COC(=O)c1ccc([N+](=O)[O-])cc1; COC(=O)c1[c]cc([N+](=O)[O-])cc1 + [H]; 479
methylsulfonyl: CS(=O)(=O)c1ccc([N+](=O)[O-])cc1; CS(=O)(=O)c1[c]cc([N+](=O)[O-])cc1 + [H]; 482
fluoro: O=[N+]([O-])c1ccc(F)cc1; O=[N+]([O-])c1c[c]c(F)cc1 + [H]; 486
nitro: O=[N+]([O-])c1ccc([N+](=O)[O-])cc1; O=[N+]([O-])c1[c]cc([N+](=O)[O-])cc1 + [H]; 487